**Electron affinities of radicals (computed, gas phase, 298.15 K, from a machine-learned potential, ±2 kJ/mol)**

radical: anion; electron affinity (kJ/mol)
[CH2]C(=O)Oc1cnc(C=C)cn1: C=Cc1cnc(OC([CH2-])=O)cn1; 245